## Isomers (computed, gas phase, 298.15 K)

### C8H13F2N (±0.9 kJ/mol)

isomer	enthalpy above the lowest of these (kJ/mol)
C=C[C@@H]1CC[C@H](C(F)F)NC1	7
C=C[C@@H]1CC[C@@H](C(F)F)NC1	0

### C13H18O (±3 kJ/mol)

isomer	enthalpy above the lowest of these (kJ/mol)
O[C@@H](CCc1ccccc1)C1CCC1	54
CC[C@@H]1C[C@H](Cc2ccccc2)CO1	0

### C7H14N2O3S (±1 kJ/mol)

isomer	enthalpy above the lowest of these (kJ/mol)
O=S(=O)(N[C@@H]1CCCO1)[C@@H]1CCN1	0
O=S(=O)(N[C@@H]1CCCO1)[C@H]1CCN1	1

### C11H15NO (±1 kJ/mol)

isomer	enthalpy above the lowest of these (kJ/mol)
CC(C)[C@@H]1C[N@@]1Oc1ccccc1	0
CC(C)[C@@H]1C[N@]1Oc1ccccc1	7

### C13H16N2OS (±1.1 kJ/mol)

isomer	enthalpy above the lowest of these (kJ/mol)
O=C(Nc1ccccc1)N[C@@]12CCC[C@H]1CS2	96
O=C(Nc1ccccc1)N[C@@]12CCC[C@@H]1CS2	0

### C3H6OS2 (±0.7 kJ/mol)

isomer	enthalpy above the lowest of these (kJ/mol)
C[S@@](=O)[C@@H]1CS1	0
C[S@@](=O)[C@H]1CS1	1